Calculated isomers (gas phase, 298.15 K):

C4H7FO4 (±0.4 kcal/mol)

isomer	ΔH relative to the lowest isomer listed (kcal/mol)
CO[C@](O)(F)CC(=O)O	0.0
CO[C@](O)(CF)C(=O)O	19.3
O=C(O)C[C@H](O)[C@H](O)F	0.8
O=C(C[C@H](O)CF)OO	71.5
COC(=O)C(O)(O)CF	17.9

C3H5BrO2 (±0.16 kcal/mol)

isomer	ΔH relative to the lowest isomer listed (kcal/mol)
OCO/C=C/Br	0.9
OCO/C=C\Br	0.0

C11H14Si (±0.2 kcal/mol)

isomer	ΔH relative to the lowest isomer listed (kcal/mol)
[SiH3]/C=C/c1cccc(C2CC2)c1	0.0
[SiH3]/C=C\c1cccc(C2CC2)c1	1.7